Conformers, calculated (isolated molecules, atoms numbered as in the SMILES, hydrogens last, ±0.004 eV)

CN[C@]1(OC)CCC[C@@H]2NCCC[C@@H]21:

{"conformer": "1", "shape": "C1-N2-C3-O4 -64°; N2-C3-O4-C5 -60°; N2 on C3 equatorial; O4 on C3 axial; N10 on C9 equatorial; C13 on C14 axial; C8 on C9 axial; C3 on C14 equatorial", "energy_above_the_lowest_ev": 0.000}
{"conformer": "2", "shape": "C1-N2-C3-O4 63°; N2-C3-O4-C5 61°; N2 on C3 equatorial; O4 on C3 axial; N10 on C9 equatorial; C13 on C14 axial; C8 on C9 axial; C3 on C14 equatorial", "energy_above_the_lowest_ev": 0.073}
{"conformer": "3", "shape": "C1-N2-C3-O4 153°; N2-C3-O4-C5 -63°; N2 on C3 equatorial; O4 on C3 axial; N10 on C9 equatorial; C13 on C14 axial; C8 on C9 axial; C3 on C14 equatorial", "energy_above_the_lowest_ev": 0.117}
{"conformer": "4", "shape": "C1-N2-C3-O4 91°; N2-C3-O4-C5 -58°; N2 on C3 equatorial; O4 on C3 axial; N10 on C9 equatorial; C13 on C14 axial; C8 on C9 axial; C3 on C14 equatorial", "energy_above_the_lowest_ev": 0.140}
{"conformer": "5", "shape": "C1-N2-C3-O4 -61°; N2-C3-O4-C5 87°; N2 on C3 equatorial; O4 on C3 axial; N10 on C9 equatorial; C13 on C14 axial; C8 on C9 axial; C3 on C14 equatorial", "energy_above_the_lowest_ev": 0.163}

CN[C@]1(OC)CCN(/C=N/O)CC[C@@H](S(C)(=O)=O)C1:

{"conformer": "1", "shape": "C1-N2-C3-O4 52°; N2-C3-O4-C5 62°; C7-N8-C9-N10 -176°; C9-N10-O11-H32 177°; C13-C14-S15-C16 -171°", "energy_above_the_lowest_ev": 0.000}
{"conformer": "2", "shape": "C1-N2-C3-O4 -47°; N2-C3-O4-C5 -59°; C7-N8-C9-N10 6°; C9-N10-O11-H32 180°; C13-C14-S15-C16 -68°", "energy_above_the_lowest_ev": 0.059}
{"conformer": "3", "shape": "C1-N2-C3-O4 53°; N2-C3-O4-C5 63°; C7-N8-C9-N10 6°; C9-N10-O11-H32 178°; C13-C14-S15-C16 -172°", "energy_above_the_lowest_ev": 0.074}
{"conformer": "4", "shape": "C1-N2-C3-O4 -60°; N2-C3-O4-C5 -58°; C7-N8-C9-N10 7°; C9-N10-O11-H32 179°; C13-C14-S15-C16 67°", "energy_above_the_lowest_ev": 0.098}
{"conformer": "5", "shape": "C1-N2-C3-O4 57°; N2-C3-O4-C5 47°; C7-N8-C9-N10 4°; C9-N10-O11-H32 -180°; C13-C14-S15-C16 -167°", "energy_above_the_lowest_ev": 0.110}

CN[C@]1(OC)CCN(/C=N\O)CC[C@H](S(C)(=O)=O)C1:

{"conformer": "1", "shape": "C1-N2-C3-O4 53°; N2-C3-O4-C5 51°; C7-N8-C9-N10 -29°; C9-N10-O11-H32 -178°; C13-C14-S15-C16 67°", "energy_above_the_lowest_ev": 0.000}
{"conformer": "2", "shape": "C1-N2-C3-O4 67°; N2-C3-O4-C5 50°; C7-N8-C9-N10 -166°; C9-N10-O11-H32 173°; C13-C14-S15-C16 63°", "energy_above_the_lowest_ev": 0.003}
{"conformer": "3", "shape": "C1-N2-C3-O4 -59°; N2-C3-O4-C5 -59°; C7-N8-C9-N10 -166°; C9-N10-O11-H32 177°; C13-C14-S15-C16 171°", "energy_above_the_lowest_ev": 0.009}
{"conformer": "4", "shape": "C1-N2-C3-O4 50°; N2-C3-O4-C5 60°; C7-N8-C9-N10 156°; C9-N10-O11-H32 177°; C13-C14-S15-C16 160°", "energy_above_the_lowest_ev": 0.090}

CN[C@]1(OC)c2c([nH]c(C(=O)O)c2F)[C@H]1Br:

{"conformer": "1", "shape": "C1-N2-C3-O4 68°; N2-C3-O4-C5 -154°; N8-C9-C10-O11 0°; C9-C10-O12-H25 -180°", "energy_above_the_lowest_ev": 0.000}
{"conformer": "2", "shape": "C1-N2-C3-O4 -61°; N2-C3-O4-C5 -68°; N8-C9-C10-O11 0°; C9-C10-O12-H25 -180°", "energy_above_the_lowest_ev": 0.004}
{"conformer": "3", "shape": "C1-N2-C3-O4 -45°; N2-C3-O4-C5 -71°; N8-C9-C10-O11 0°; C9-C10-O12-H25 -180°", "energy_above_the_lowest_ev": 0.028}
{"conformer": "4", "shape": "C1-N2-C3-O4 178°; N2-C3-O4-C5 -72°; N8-C9-C10-O11 0°; C9-C10-O12-H25 -180°", "energy_above_the_lowest_ev": 0.038}
{"conformer": "5", "shape": "C1-N2-C3-O4 68°; N2-C3-O4-C5 -154°; N8-C9-C10-O11 -179°; C9-C10-O12-H25 180°", "energy_above_the_lowest_ev": 0.067}

CN[C@]1(OC)c2c([nH]c(C(=O)O)c2F)[C@@H]1Br:

{"conformer": "1", "shape": "C1-N2-C3-O4 72°; N2-C3-O4-C5 53°; N8-C9-C10-O11 0°; C9-C10-O12-H25 180°", "energy_above_the_lowest_ev": 0.000}
{"conformer": "2", "shape": "C1-N2-C3-O4 -40°; N2-C3-O4-C5 -70°; N8-C9-C10-O11 0°; C9-C10-O12-H25 -180°", "energy_above_the_lowest_ev": 0.061}
{"conformer": "3", "shape": "C1-N2-C3-O4 72°; N2-C3-O4-C5 53°; N8-C9-C10-O11 -180°; C9-C10-O12-H25 -180°", "energy_above_the_lowest_ev": 0.070}
{"conformer": "4", "shape": "C1-N2-C3-O4 64°; N2-C3-O4-C5 -165°; N8-C9-C10-O11 0°; C9-C10-O12-H25 -180°", "energy_above_the_lowest_ev": 0.071}
{"conformer": "5", "shape": "C1-N2-C3-O4 71°; N2-C3-O4-C5 53°; N8-C9-C10-O11 0°; C9-C10-O12-H25 0°", "energy_above_the_lowest_ev": 0.075}

CN[C@]1(O[C@H]2CC[C@H]2CN)CCNC1:

{"conformer": "1", "shape": "C1-N2-C3-O4 58°; N2-C3-O4-C5 177°; C3-O4-C5-C6 153°; C7-C8-C9-N10 47°; C8-C9-N10-H27 72°; hydrogen bond N10-H···O4 2.30 Å", "energy_above_the_lowest_ev": 0.000}
{"conformer": "2", "shape": "C1-N2-C3-O4 49°; N2-C3-O4-C5 63°; C3-O4-C5-C6 105°; C7-C8-C9-N10 -78°; C8-C9-N10-H27 -179°", "energy_above_the_lowest_ev": 0.001}
{"conformer": "3", "shape": "C1-N2-C3-O4 -50°; N2-C3-O4-C5 -180°; C3-O4-C5-C6 142°; C7-C8-C9-N10 173°; C8-C9-N10-H27 -73°", "energy_above_the_lowest_ev": 0.002}
{"conformer": "4", "shape": "C1-N2-C3-O4 -53°; N2-C3-O4-C5 -71°; C3-O4-C5-C6 75°; C7-C8-C9-N10 -77°; C8-C9-N10-H27 -178°", "energy_above_the_lowest_ev": 0.030}
{"conformer": "5", "shape": "C1-N2-C3-O4 65°; N2-C3-O4-C5 65°; C3-O4-C5-C6 100°; C7-C8-C9-N10 48°; C8-C9-N10-H27 57°; hydrogen bond N10-H···O4 2.28 Å", "energy_above_the_lowest_ev": 0.079}